## Deprotonation enthalpies, computed (gas phase, 298.15 K, ±0.5 kcal/mol)

### OCCC(O)CBr

| ion formed | atom | deprotonation enthalpy (kcal/mol) |
| --- | --- | --- |
| [O-]C(CBr)CCO | O | 349.7 |
| [O-]CCC(O)CBr | O | 355.1 |

### O=C(OCCl)C(O)F

| ion formed | atom | deprotonation enthalpy (kcal/mol) |
| --- | --- | --- |
| O=C(OCCl)C([O-])F | O | 343.7 |
| O=C(OCCl)[C-](O)F | C | 364.1 |

### FC(F)C1CCC(S)C1

| ion formed | atom | deprotonation enthalpy (kcal/mol) |
| --- | --- | --- |
| FC(F)C1CCC([S-])C1 | S | 344.3 |

### CC(=O)CC=CB(O)O

| ion formed | atom | deprotonation enthalpy (kcal/mol) |
| --- | --- | --- |
| CC(=O)[CH-]C=CB(O)O | C | 341.5 |
| CC(=O)CC=CB([O-])O | O | 352.6 |
| [CH2-]C(=O)CC=CB(O)O | C | 362.3 |

### CS(=O)(=O)COCC#N

| ion formed | atom | deprotonation enthalpy (kcal/mol) |
| --- | --- | --- |
| [CH2-]S(=O)(=O)COCC#N | C | 355.3 |
| CS(=O)(=O)[CH-]OCC#N | C | 356.4 |
| CS(=O)(=O)CO[CH-]C#N | C | 359.9 |

### NC(=O)CCCC(=O)O

| ion formed | atom | deprotonation enthalpy (kcal/mol) |
| --- | --- | --- |
| NC(=O)CCCC(=O)[O-] | O | 332.3 |
| [NH-]C(=O)CCCC(=O)O | N | 337.2 |
| NC(=O)CC[CH-]C(=O)O | C | 353.3 |
| NC(=O)[CH-]CCC(=O)O | C | 354.0 |

### CC(=O)CC(C)C#N

| ion formed | atom | deprotonation enthalpy (kcal/mol) |
| --- | --- | --- |
| CC(=O)[CH-]C(C)C#N | C | 352.9 |
| [CH2-]C(=O)CC(C)C#N | C | 355.1 |
| CC(=O)C[C-](C)C#N | C | 366.0 |